Vibrations, computed (gas phase, harmonic):

**C=CNCS[C@H]1CO[C@@H]([C@H](C)OCC)N1C#N, C11H19N3O2S**

Harmonic vibrations (cm^-1): 28, 37, 47, 54, 70, 86, 92, 113, 131, 150, 164, 196, 216, 232, 244, 264, 266, 298, 330, 352, 376, 422, 441, 492, 510, 545, 575, 589, 637, 647, 662, 666, 696, 800, 818, 825, 838, 880, 902, 933, 961, 988, 991, 1000, 1017, 1060, 1064, 1081, 1112, 1131, 1136, 1157, 1169, 1191, 1212, 1224, 1241, 1263, 1281, 1298, 1309, 1318, 1334, 1336, 1346, 1361, 1379, 1398, 1408, 1414, 1419, 1444, 1447, 1480, 1494, 1498, 1507, 1511, 1513, 1534, 1545, 1695, 2278, 3004, 3011, 3038, 3042, 3045, 3046, 3049, 3070, 3085, 3123, 3126, 3133, 3133, 3143, 3153, 3171, 3185, 3265, 3592
Zero-point energy: 793 kJ/mol
Entropy at 298.15 K (vibrations below 60 cm^-1 counted as 60): 590.6 J/(mol K)
Rotational constants (GHz): 0.488, 0.390, 0.333

**C=CNCS[C@H]1CO[C@@H]([C@@H](C)OCC)N1C#N, C11H19N3O2S**

Harmonic vibrations (cm^-1): 25, 31, 48, 54, 66, 83, 95, 113, 138, 149, 184, 200, 216, 224, 245, 254, 259, 277, 302, 348, 362, 378, 439, 485, 531, 540, 552, 590, 614, 641, 696, 700, 792, 806, 816, 820, 830, 911, 921, 949, 961, 984, 1000, 1008, 1023, 1054, 1057, 1074, 1106, 1133, 1139, 1156, 1173, 1193, 1219, 1227, 1240, 1247, 1271, 1294, 1314, 1316, 1323, 1331, 1347, 1367, 1380, 1396, 1406, 1414, 1418, 1449, 1464, 1493, 1498, 1499, 1504, 1510, 1514, 1521, 1533, 1689, 2268, 2992, 2994, 3003, 3043, 3048, 3049, 3066, 3070, 3075, 3082, 3124, 3129, 3137, 3143, 3147, 3172, 3188, 3265, 3582
Zero-point energy: 793 kJ/mol
Entropy at 298.15 K (vibrations below 60 cm^-1 counted as 60): 593.2 J/(mol K)
Rotational constants (GHz): 0.739, 0.262, 0.248

**CS(=O)(=O)[C@H](CCC(=O)O)CCc1ccccc1, C13H18O4S**

Harmonic vibrations (cm^-1): 24, 33, 40, 45, 54, 74, 94, 119, 161, 176, 194, 216, 239, 285, 315, 339, 348, 359, 379, 414, 423, 497, 506, 518, 535, 551, 572, 626, 628, 662, 713, 717, 763, 771, 778, 825, 857, 869, 905, 940, 944, 964, 971, 995, 1002, 1010, 1018, 1026, 1051, 1057, 1089, 1109, 1124, 1156, 1173, 1178, 1197, 1202, 1212, 1222, 1235, 1271, 1306, 1321, 1332, 1345, 1351, 1356, 1364, 1376, 1390, 1399, 1434, 1456, 1458, 1470, 1484, 1489, 1496, 1503, 1534, 1631, 1654, 1799, 3046, 3048, 3056, 3062, 3066, 3071, 3094, 3095, 3104, 3121, 3161, 3165, 3179, 3179, 3188, 3195, 3206, 3770
Zero-point energy: 781 kJ/mol
Entropy at 298.15 K (vibrations below 60 cm^-1 counted as 60): 577.2 J/(mol K)
Rotational constants (GHz): 0.457, 0.309, 0.233

**O=C(O)[C@H]1C=N1, C3H3NO2**

Harmonic vibrations (cm^-1): 87, 238, 280, 448, 607, 646, 714, 778, 812, 924, 1007, 1043, 1169, 1242, 1313, 1425, 1723, 1820, 3196, 3260, 3775
Zero-point energy: 159 kJ/mol
Entropy at 298.15 K (vibrations below 60 cm^-1 counted as 60): 314.3 J/(mol K)
Rotational constants (GHz): 8.961, 2.902, 2.456